Bond dissociation enthalpy by substituent (calculated, gas phase, 298.15 K, machine-learned potential, ±0.5 kcal/mol)

substituent: molecule | product | bond dissociation enthalpy (kcal/mol)
ethynyl: C#CC(c1ccccc1)c1ccco1 | C#CC(c1c[c]ccc1)c1ccco1 + [H] | 112.2
isopropyl: CC(C)C(c1ccccc1)c1ccco1 | CC(C)C(c1c[c]ccc1)c1ccco1 + [H] | 112.4
allyl: C=CCC(c1ccccc1)c1ccco1 | C=CCC(c1c[c]ccc1)c1ccco1 + [H] | 112.4
carboxymethyl: O=C(O)CC(c1ccccc1)c1ccco1 | O=C(O)CC(c1c[c]ccc1)c1ccco1 + [H] | 112.6
difluoromethyl: FC(F)C(c1ccccc1)c1ccco1 | FC(F)C(c1c[c]ccc1)c1ccco1 + [H] | 112.7

trifluoromethyl: O=S(=O)(CF)NCC(F)(F)F | O=S(=O)([CH]F)NCC(F)(F)F + [H] | 99.8
phenyl: O=S(=O)(CF)NCc1ccccc1 | O=S(=O)([CH]F)NCc1ccccc1 + [H] | 100.7
nitro: O=[N+]([O-])CNS(=O)(=O)CF | O=[N+]([O-])CNS(=O)(=O)[CH]F + [H] | 100.9
mercapto: O=S(=O)(CF)NCS | O=S(=O)([CH]F)NCS + [H] | 101.1
formyl: O=CCNS(=O)(=O)CF | O=CCNS(=O)(=O)[CH]F + [H] | 101.3

vinyl: C=CCC(=O)OCCO | C=C[CH]C(=O)OCCO + [H] | 81.5
propynyl: CC#CCC(=O)OCCO | CC#C[CH]C(=O)OCCO + [H] | 84.3
mercapto: O=C(CS)OCCO | O=C([CH]S)OCCO + [H] | 85.7
nitro: O=C(C[N+](=O)[O-])OCCO | O=C([CH][N+](=O)[O-])OCCO + [H] | 99.0
methylsulfonyl: CS(=O)(=O)CC(=O)OCCO | CS(=O)(=O)[CH]C(=O)OCCO + [H] | 102.2